Electron affinities of radicals (calculated, isolated molecules, 298.15 K, machine-learned potential, ±0.5 kcal/mol)

radical: anion; electron affinity (kcal/mol)
- CN(C)C1[CH]C(=O)NC1: CN(C)C1[CH-]C(=O)NC1; 40.3
- CN(C)C1C[N]C(=O)C1: CN(C)C1C[N-]C(=O)C1; 61.2